## Bonds broken and formed, calculated (gas phase, 298.15 K, bond dissociation enthalpies in kJ/mol, ±3 kJ/mol)

COC(=O)CC(=O)OCCN + [H][H] (hydrogen) -> N (ammonia) + CCOC(=O)CC(=O)OC; broken N-C in COC(=O)CC(=O)OCCN 371, H-H in [H][H] (hydrogen) 435; formed N-H in N (ammonia) 449, C-H in CCOC(=O)CC(=O)OC 431; ΔH 806 - 880 = -74 kJ/mol

CC(=O)OCN(C)C(=O)CC(F)(F)F + Br (hydrogen bromide) -> CC(=O)OCBr + CNC(=O)CC(F)(F)F; broken C-N in CC(=O)OCN(C)C(=O)CC(F)(F)F 380, Br-H in Br (hydrogen bromide) 365; formed C-Br in CC(=O)OCBr 277, N-H in CNC(=O)CC(F)(F)F 453; ΔH 745 - 730 = 15 kJ/mol

FC(F)(F)C1CCN(C(F)(F)F)CC1 + F (hydrogen fluoride) -> FN1CCC(C(F)(F)F)CC1 + FC(F)F (fluoroform); broken N-C in FC(F)(F)C1CCN(C(F)(F)F)CC1 408, F-H in F (hydrogen fluoride) 570; formed N-F in FN1CCC(C(F)(F)F)CC1 302, C-H in FC(F)F (fluoroform) 446; ΔH 978 - 748 = 230 kJ/mol